Bonds broken and formed, computed (isolated molecules, 298.15 K, bond dissociation enthalpies in kJ/mol, machine-learned potential, ±2 kJ/mol)

CCC(C)=NO + BrBr → CBr + CC(CBr)=NO; broken C-C in CCC(C)=NO 319.4, Br-Br in BrBr 192.5; formed C-Br in CBr 293.5, C-Br in CC(CBr)=NO 238.2; ΔH 511.9 - 531.7 = -19.8 kJ/mol

CCCC(=NO)B(O)O + ClCl → CCCl + ON=C(CCl)B(O)O; broken C-C in CCCC(=NO)B(O)O 316.3, Cl-Cl in ClCl 242.0; formed C-Cl in CCCl 354.2, C-Cl in ON=C(CCl)B(O)O 287.0; ΔH 558.3 - 641.2 = -82.9 kJ/mol

COC(CN(C)C)=NO + S → CN(C)CC(S)=NO + CO; broken C-O in COC(CN(C)C)=NO 408.0, S-H in S 380.5; formed C-S in CN(C)CC(S)=NO 357.0, O-H in CO 438.1; ΔH 788.5 - 795.1 = -6.6 kJ/mol

COCC(C)=NO + F → COCC(CF)=NO + [H][H]; broken C-H in COCC(C)=NO 374.2, F-H in F 570.3; formed C-F in COCC(CF)=NO 402.2, H-H in [H][H] 435.4; ΔH 944.5 - 837.6 = 106.9 kJ/mol

COCC(CCF)=NO + OO → COCO + ON=C(O)CCF; broken C-C in COCC(CCF)=NO 388.9, O-O in OO 209.5; formed C-O in COCO 408.7, C-O in ON=C(O)CCF 469.7; ΔH 598.4 - 878.4 = -280.0 kJ/mol